Calculated conformers (isolated molecules, atoms numbered as in the SMILES, hydrogens last, from a machine-learned potential, ±0.1 kcal/mol):

CS[C@H]1CC[C@H](Br)[C@@H](C(=O)O)C1

| conformer | shape | relative energy (kcal/mol) |
| --- | --- | --- |
| 1 | C1-S2-C3-C4 169°; C6-C8-C9-O10 40°; C8-C9-O11-H23 -178°; S2 on C3 equatorial; Br7 on C6 equatorial; C9 on C8 equatorial | 0.00 |
| 2 | C1-S2-C3-C4 69°; C6-C8-C9-O10 42°; C8-C9-O11-H23 -177°; S2 on C3 equatorial; Br7 on C6 equatorial; C9 on C8 equatorial | 0.16 |
| 3 | C1-S2-C3-C4 -62°; C6-C8-C9-O10 44°; C8-C9-O11-H23 -178°; S2 on C3 equatorial; Br7 on C6 equatorial; C9 on C8 equatorial | 0.48 |
| 4 | C1-S2-C3-C4 -63°; C6-C8-C9-O10 -136°; C8-C9-O11-H23 179°; S2 on C3 equatorial; Br7 on C6 equatorial; C9 on C8 equatorial | 1.20 |
| 5 | C1-S2-C3-C4 171°; C6-C8-C9-O10 89°; C8-C9-O11-H23 13°; S2 on C3 equatorial; Br7 on C6 equatorial; C9 on C8 equatorial | 4.94 |

CS[C@H]1CC[C@@H](Br)[C@H](C(=O)O)C1

| conformer | shape | relative energy (kcal/mol) |
| --- | --- | --- |
| 1 | C1-S2-C3-C4 168°; C6-C8-C9-O10 4°; C8-C9-O11-H23 -178°; S2 on C3 equatorial; Br7 on C6 axial; C9 on C8 axial | 0.00 |
| 2 | C1-S2-C3-C4 70°; C6-C8-C9-O10 -45°; C8-C9-O11-H23 178°; S2 on C3 axial; Br7 on C6 equatorial; C9 on C8 equatorial | 0.11 |
| 3 | C1-S2-C3-C4 -62°; C6-C8-C9-O10 2°; C8-C9-O11-H23 -178°; S2 on C3 equatorial; Br7 on C6 axial; C9 on C8 axial | 0.42 |
| 4 | C1-S2-C3-C4 70°; C6-C8-C9-O10 -131°; C8-C9-O11-H23 178°; S2 on C3 equatorial; Br7 on C6 axial; C9 on C8 axial | 0.80 |
| 5 | C1-S2-C3-C4 70°; C6-C8-C9-O10 -71°; C8-C9-O11-H23 -8°; S2 on C3 axial; Br7 on C6 equatorial; C9 on C8 equatorial | 4.41 |